Computed enthalpies of homolysis of COCCCCCC(N)=O (gas phase, 298.15 K, ±0.5 kcal/mol)

bond: radicals formed; enthalpy of homolysis (kcal/mol)
C-O: [CH3] + NC(=O)CCCCC[O]; 83.4
C-O: C[O] + [CH2]CCCCC(N)=O; 86.2
C-C: [CH2]OC + [CH2]CCCC(N)=O; 86.9
C-C: [CH2]COC + [CH2]CCC(N)=O; 90.4
C-C: [CH2]CCOC + [CH2]CC(N)=O; 89.7
C-C: [CH2]CCCOC + [CH2]C(N)=O; 86.5
C-C: [CH2]CCCCOC + N[C]=O; 87.7
C-N: COCCCCC[C]=O + [NH2]; 98.9
C-H: [CH2]OCCCCCC(N)=O + [H]; 96.9
C-H: CO[CH]CCCCC(N)=O + [H]; 95.4
C-H: COC[CH]CCCC(N)=O + [H]; 98.2
C-H: COCC[CH]CCC(N)=O + [H]; 99.1
C-H: COCCC[CH]CC(N)=O + [H]; 97.1
C-H: COCCCC[CH]C(N)=O + [H]; 94.3
N-H: COCCCCCC([NH])=O + [H]; 111.9